Conformers, calculated (gas phase, atoms numbered as in the SMILES, hydrogens last, ±0.4 kJ/mol)

**NC(=O)/C=C/C=C/C=C/C(=O)O**

conformer: shape | relative energy (kJ/mol)
1: H13-N1-C2-O3 179°; N1-C2-C4-C5 -180°; C4-C5-C6-C7 180°; C6-C7-C8-C9 180°; C8-C9-C10-O11 0° | 0.00
2: H13-N1-C2-O3 -178°; N1-C2-C4-C5 179°; C4-C5-C6-C7 -180°; C6-C7-C8-C9 -180°; C8-C9-C10-O11 180° | 1.84
3: H13-N1-C2-O3 -10°; N1-C2-C4-C5 22°; C4-C5-C6-C7 -179°; C6-C7-C8-C9 -180°; C8-C9-C10-O11 0° | 7.04
4: H13-N1-C2-O3 157°; N1-C2-C4-C5 -22°; C4-C5-C6-C7 179°; C6-C7-C8-C9 180°; C8-C9-C10-O11 -180° | 8.46
5: H13-N1-C2-O3 -172°; N1-C2-C4-C5 -179°; C4-C5-C6-C7 -179°; C6-C7-C8-C9 23°; C8-C9-C10-O11 -1° | 13.60

**NC(=O)/C=C/C=C/C=C\C(=O)O**

1: H13-N1-C2-O3 -174°; N1-C2-C4-C5 179°; C4-C5-C6-C7 180°; C6-C7-C8-C9 -180°; C8-C9-C10-O11 0° | 0.00
2: H13-N1-C2-O3 159°; N1-C2-C4-C5 -20°; C4-C5-C6-C7 180°; C6-C7-C8-C9 -180°; C8-C9-C10-O11 1° | 4.27
3: H13-N1-C2-O3 177°; N1-C2-C4-C5 -180°; C4-C5-C6-C7 180°; C6-C7-C8-C9 180°; C8-C9-C10-O11 -180° | 5.27
4: H13-N1-C2-O3 1°; N1-C2-C4-C5 179°; C4-C5-C6-C7 18°; C6-C7-C8-C9 179°; C8-C9-C10-O11 -1° | 9.94

**NC(=O)/C=C/C=C\C=C/C(=O)O**

1: H13-N1-C2-O3 -1°; N1-C2-C4-C5 180°; C4-C5-C6-C7 -180°; C6-C7-C8-C9 -180°; C8-C9-C10-O11 1° | 0.00
2: H13-N1-C2-O3 179°; N1-C2-C4-C5 180°; C4-C5-C6-C7 180°; C6-C7-C8-C9 -180°; C8-C9-C10-O11 179° | 6.49
3: H13-N1-C2-O3 156°; N1-C2-C4-C5 -23°; C4-C5-C6-C7 178°; C6-C7-C8-C9 179°; C8-C9-C10-O11 -1° | 8.10
4: H13-N1-C2-O3 -171°; N1-C2-C4-C5 -177°; C4-C5-C6-C7 41°; C6-C7-C8-C9 -170°; C8-C9-C10-O11 3° | 13.07
5: H13-N1-C2-O3 -157°; N1-C2-C4-C5 23°; C4-C5-C6-C7 -178°; C6-C7-C8-C9 -179°; C8-C9-C10-O11 -178° | 14.28

**NC(=O)/C=C/C=C\C=C\C(=O)O**

1: H13-N1-C2-O3 -178°; N1-C2-C4-C5 -180°; C4-C5-C6-C7 180°; C6-C7-C8-C9 -180°; C8-C9-C10-O11 0° | 0.00
2: H13-N1-C2-O3 1°; N1-C2-C4-C5 180°; C4-C5-C6-C7 -180°; C6-C7-C8-C9 -180°; C8-C9-C10-O11 -180° | 0.30
3: H13-N1-C2-O3 159°; N1-C2-C4-C5 -21°; C4-C5-C6-C7 179°; C6-C7-C8-C9 180°; C8-C9-C10-O11 0° | 4.61
4: H13-N1-C2-O3 10°; N1-C2-C4-C5 -22°; C4-C5-C6-C7 179°; C6-C7-C8-C9 180°; C8-C9-C10-O11 180° | 6.96
5: H13-N1-C2-O3 -168°; N1-C2-C4-C5 -177°; C4-C5-C6-C7 -38°; C6-C7-C8-C9 172°; C8-C9-C10-O11 3° | 10.26

**NC(=O)/C=C/C=C/C=C/C(F)(F)F**

1: H14-N1-C2-O3 -2°; N1-C2-C4-C5 180°; C4-C5-C6-C7 180°; C6-C7-C8-C9 -180°; C8-C9-C10-F11 -119° | 0.00
2: H14-N1-C2-O3 157°; N1-C2-C4-C5 -23°; C4-C5-C6-C7 179°; C6-C7-C8-C9 180°; C8-C9-C10-F11 0° | 7.02
3: H14-N1-C2-O3 -173°; N1-C2-C4-C5 180°; C4-C5-C6-C7 -180°; C6-C7-C8-C9 29°; C8-C9-C10-F11 -120° | 12.64
4: H14-N1-C2-O3 5°; N1-C2-C4-C5 179°; C4-C5-C6-C7 -27°; C6-C7-C8-C9 179°; C8-C9-C10-F11 121° | 13.40
5: H14-N1-C2-O3 158°; N1-C2-C4-C5 -19°; C4-C5-C6-C7 -180°; C6-C7-C8-C9 29°; C8-C9-C10-F11 120° | 19.67

**NC(=O)/C=C/C=C\C=C\C(F)(F)F**

1: H14-N1-C2-O3 179°; N1-C2-C4-C5 180°; C4-C5-C6-C7 180°; C6-C7-C8-C9 -180°; C8-C9-C10-F11 -120° | 0.00
2: H14-N1-C2-O3 2°; N1-C2-C4-C5 180°; C4-C5-C6-C7 40°; C6-C7-C8-C9 -172°; C8-C9-C10-F11 120° | 12.06
3: H14-N1-C2-O3 -171°; N1-C2-C4-C5 -179°; C4-C5-C6-C7 174°; C6-C7-C8-C9 -41°; C8-C9-C10-F11 -122° | 13.51
4: H14-N1-C2-O3 -9°; N1-C2-C4-C5 17°; C4-C5-C6-C7 -174°; C6-C7-C8-C9 43°; C8-C9-C10-F11 -121° | 18.01
5: H14-N1-C2-O3 -10°; N1-C2-C4-C5 23°; C4-C5-C6-C7 42°; C6-C7-C8-C9 -175°; C8-C9-C10-F11 119° | 20.17